## Computed conformers (gas phase, atoms numbered as in the SMILES, hydrogens last, ±0.1 kcal/mol)

### N#CCC[C@@](N)(C#N)CC#N

| conformer | shape | ΔE (kcal/mol) |
| --- | --- | --- |
| 1 | C2-C3-C4-C5 64°; C3-C4-C5-N6 -78°; C4-C5-N6-H16 55°; C4-C5-C9-C10 -60° | 0.00 |
| 2 | C2-C3-C4-C5 65°; C3-C4-C5-N6 -77°; C4-C5-N6-H16 179°; C4-C5-C9-C10 175° | 0.13 |
| 3 | C2-C3-C4-C5 -75°; C3-C4-C5-N6 -174°; C4-C5-N6-H16 62°; C4-C5-C9-C10 172° | 0.19 |
| 4 | C2-C3-C4-C5 -177°; C3-C4-C5-N6 -62°; C4-C5-N6-H16 -174°; C4-C5-C9-C10 177° | 0.54 |
| 5 | C2-C3-C4-C5 66°; C3-C4-C5-N6 -68°; C4-C5-N6-H16 -56°; C4-C5-C9-C10 63° | 0.75 |

### N#CCC[C@@](N)(C#N)CO

| conformer | shape | ΔE (kcal/mol) |
| --- | --- | --- |
| 1 | C2-C3-C4-C5 66°; C3-C4-C5-N6 -77°; C4-C5-N6-H15 169°; C4-C5-C9-O10 60°; C5-C9-O10-H19 49°; hydrogen bond O10-H···N6 2.29 Å | 0.00 |
| 2 | C2-C3-C4-C5 175°; C3-C4-C5-N6 174°; C4-C5-N6-H15 167°; C4-C5-C9-O10 54°; C5-C9-O10-H19 52° | 0.50 |
| 3 | C2-C3-C4-C5 -176°; C3-C4-C5-N6 -63°; C4-C5-N6-H15 55°; C4-C5-C9-O10 60°; C5-C9-O10-H19 50° | 1.47 |
| 4 | C2-C3-C4-C5 -177°; C3-C4-C5-N6 -66°; C4-C5-N6-H15 -179°; C4-C5-C9-O10 -62°; C5-C9-O10-H19 -73° | 1.91 |
| 5 | C2-C3-C4-C5 82°; C3-C4-C5-N6 58°; C4-C5-N6-H15 71°; C4-C5-C9-O10 -178°; C5-C9-O10-H19 -179° | 2.04 |

### N#CCC[C@@](N)(C#N)[N+](=O)[O-]

| conformer | shape | ΔE (kcal/mol) |
| --- | --- | --- |
| 1 | C2-C3-C4-C5 177°; C3-C4-C5-N6 -64°; C4-C5-N6-H16 -63°; C4-C5-N9-O10 101° | 0.00 |
| 2 | C2-C3-C4-C5 80°; C3-C4-C5-N6 -56°; C4-C5-N6-H16 -178°; C4-C5-N9-O10 -67° | 0.44 |
| 3 | C2-C3-C4-C5 176°; C3-C4-C5-N6 178°; C4-C5-N6-H16 -61°; C4-C5-N9-O10 -95° | 0.46 |
| 4 | C2-C3-C4-C5 58°; C3-C4-C5-N6 41°; C4-C5-N6-H16 -69°; C4-C5-N9-O10 136° | 2.25 |

### N#CCC[C@@](N)(C#N)c1ccc(F)cc1

| conformer | shape | ΔE (kcal/mol) |
| --- | --- | --- |
| 1 | C2-C3-C4-C5 66°; C3-C4-C5-N6 -74°; C4-C5-N6-H20 60°; C4-C5-C9-C10 79° | 0.00 |
| 2 | C2-C3-C4-C5 -175°; C3-C4-C5-N6 63°; C4-C5-N6-H20 178°; C4-C5-C9-C10 98° | 0.02 |
| 3 | C2-C3-C4-C5 84°; C3-C4-C5-N6 65°; C4-C5-N6-H20 63°; C4-C5-C9-C10 98° | 0.58 |
| 4 | C2-C3-C4-C5 -82°; C3-C4-C5-N6 55°; C4-C5-N6-H20 53°; C4-C5-C9-C10 99° | 0.80 |
| 5 | C2-C3-C4-C5 -179°; C3-C4-C5-N6 -177°; C4-C5-N6-H20 -179°; C4-C5-C9-C10 62° | 2.14 |

### N#CCC[C@@](N)(F)C#N

| conformer | shape | ΔE (kcal/mol) |
| --- | --- | --- |
| 1 | C2-C3-C4-C5 178°; C3-C4-C5-N6 -178°; C4-C5-N6-H14 180° | 0.00 |
| 2 | C2-C3-C4-C5 -179°; C3-C4-C5-N6 63°; C4-C5-N6-H14 -178° | 0.12 |
| 3 | C2-C3-C4-C5 -81°; C3-C4-C5-N6 55°; C4-C5-N6-H14 180° | 0.40 |
| 4 | C2-C3-C4-C5 66°; C3-C4-C5-N6 -76°; C4-C5-N6-H14 -179° | 0.49 |
| 5 | C2-C3-C4-C5 79°; C3-C4-C5-N6 -176°; C4-C5-N6-H14 -178° | 1.54 |

### N#CCC[C@@](N)(O)C#N

| conformer | shape | ΔE (kcal/mol) |
| --- | --- | --- |
| 1 | C2-C3-C4-C5 -180°; C3-C4-C5-N6 -178°; C4-C5-N6-H14 44°; C4-C5-O7-H16 -167° | 0.00 |
| 2 | C2-C3-C4-C5 -177°; C3-C4-C5-N6 61°; C4-C5-N6-H14 67°; C4-C5-O7-H16 176° | 0.06 |
| 3 | C2-C3-C4-C5 -66°; C3-C4-C5-N6 77°; C4-C5-N6-H14 -168°; C4-C5-O7-H16 -87° | 0.08 |
| 4 | C2-C3-C4-C5 -57°; C3-C4-C5-N6 -47°; C4-C5-N6-H14 -180°; C4-C5-O7-H16 -65° | 0.89 |
| 5 | C2-C3-C4-C5 -177°; C3-C4-C5-N6 64°; C4-C5-N6-H14 41°; C4-C5-O7-H16 -166° | 1.32 |